Calculated enthalpies of isomers (gas phase, 298.15 K, from a machine-learned potential, ±0.8 kJ/mol)

C7H14O2S:

| isomer | relative enthalpy (kJ/mol) |
| --- | --- |
| CC(C)[C@@H]1C[C@H]1S(C)(=O)=O | 0.0 |
| CC(C)[C@@H]1C[C@@H]1S(C)(=O)=O | 9.3 |

C8H10O2:

| isomer | relative enthalpy (kJ/mol) |
| --- | --- |
| C=C/C=C(\C(=C)C)C(=O)O | 0.0 |
| C=C/C=C(/C(=C)C)C(=O)O | 7.0 |

C21H30NOP:

| isomer | relative enthalpy (kJ/mol) |
| --- | --- |
| CP(C)[C@@H]1C[C@@H]2CC[C@H](C#N)CCC[C@@H]2[C@H]1COc1ccccc1 | 0.0 |
| CP(C)[C@@H]1C[C@@H]2CC[C@@H](C#N)CCC[C@H]2[C@@H]1COc1ccccc1 | 1.7 |
| CP(C)[C@@H]1C[C@@H]2CC[C@H](C#N)CCC[C@H]2[C@@H]1COc1ccccc1 | 6.4 |
| CP(C)[C@@H]1C[C@@H]2CC[C@@H](C#N)CCC[C@@H]2[C@H]1COc1ccccc1 | 7.5 |